Computed electron affinities of radicals (isolated molecules, 298.15 K, machine-learned potential, ±0.02 eV)

radical,anion,electron affinity (eV)
[NH]C1CCN(C(=O)O)C1,[NH-]C1CCN(C(=O)O)C1,1.355
[NH]C1CCN(C(N)=O)C1,[NH-]C1CCN(C(N)=O)C1,1.383
[NH]C(=O)N1CCCC1,[NH-]C(=O)N1CCCC1,2.477
NC(=O)N1CCC([S])C1,NC(=O)N1CCC([S-])C1,2.598
[NH]C(=O)N1CCC(N)C1,[NH-]C(=O)N1CCC(N)C1,2.640
[NH]C(=O)N1CCC(S)C1,[NH-]C(=O)N1CCC(S)C1,2.731
NC1CCN(C([O])=O)C1,NC1CCN(C(=O)[O-])C1,3.295